## Calculated electron affinities of radicals (isolated molecules, 298.15 K, from a machine-learned potential, ±2 kJ/mol)

{"radical": "CC1CC(Br)(C[O])NO1", "anion": "CC1CC(Br)(C[O-])NO1", "electron_affinity_kj_per_mol": 275}